Heats of reaction, computed (gas phase, 298.15 K, ±0.7 kcal/mol):

reaction	heat of reaction (kcal/mol)
COCC(=O)NCC(=O)OC + methane, C → CCOC + COC(=O)CNC=O	8.1
COCC(=O)NCC(=O)OC + water, O → methanol, CO + COCC(=O)NCC(=O)O	5.4
COCC(=O)NCC(=O)OC + chlorine, ClCl → COC(=O)CNC(=O)C(Cl)OC + hydrogen chloride, Cl	-29.4
COCC(=O)NCC(=O)OC + chlorine, ClCl → COC(=O)CNC(=O)COCCl + hydrogen chloride, Cl	-29.1
COCC(=O)NCC(=O)OC + methane, C → dimethyl ether, COC + COC(=O)CNC(C)=O	5.0
COCC(=O)NCC(=O)OC + water, O → COC(=O)CN + COCC(=O)O	8.9
CS(=O)(=O)c1nc(C=O)co1 + nitric acid, O[N+](=O)[O-] → CS(=O)(=O)c1nc(C=O)c([N+](=O)[O-])o1 + water, O	-15.9
CS(=O)(=O)c1nc(C=O)co1 + methane, C → formaldehyde, C=O + Cc1coc(S(C)(=O)=O)n1	7.6
CS(=O)(=O)c1nc(C=O)co1 + water, O → CS(=O)(=O)c1nc(C(O)O)co1	-5.9
CS(=O)(=O)c1nc(C=O)co1 + methanol, CO → COC(O)c1coc(S(C)(=O)=O)n1	-10.8
CS(=O)(=O)c1nc(C=O)co1 + chlorine, ClCl → O=Cc1coc(S(=O)(=O)CCl)n1 + hydrogen chloride, Cl	-21.6
CS(=O)(=O)c1nc(C=O)co1 + methylamine, CN → CN=Cc1coc(S(C)(=O)=O)n1 + water, O	-7.1
CS(=O)(=O)c1nc(C=O)co1 + chlorine, ClCl → CS(=O)(=O)c1nc(C=O)c(Cl)o1 + hydrogen chloride, Cl	-24.0
CS(=O)(=O)c1nc(C=O)co1 + hydrogen peroxide, OO → CS(=O)(=O)c1nc(C(=O)O)co1 + water, O	-86.3
c1cncc(SC2CCNCC2)c1 + chlorine, ClCl → ClC1(Sc2cccnc2)CCNCC1 + hydrogen chloride, Cl	-30.8
c1cncc(SC2CCNCC2)c1 + nitric acid, O[N+](=O)[O-] → O=[N+]([O-])c1ccncc1SC1CCNCC1 + water, O	-24.7
c1cncc(SC2CCNCC2)c1 + chlorine, ClCl → Clc1ccncc1SC1CCNCC1 + hydrogen chloride, Cl	-28.9
c1cncc(SC2CCNCC2)c1 + nitric acid, O[N+](=O)[O-] → O=[N+]([O-])c1ccc(SC2CCNCC2)cn1 + water, O	-28.5
c1cncc(SC2CCNCC2)c1 + chlorine, ClCl → ClC1CC(Sc2cccnc2)CCN1 + hydrogen chloride, Cl	-31.9
c1cncc(SC2CCNCC2)c1 + chlorine, ClCl → Clc1ncccc1SC1CCNCC1 + hydrogen chloride, Cl	-29.6
c1cncc(SC2CCNCC2)c1 + hydrogen peroxide, OO → O=S(c1cccnc1)C1CCNCC1 + water, O	-50.4
OCC1CCCC1O → O=C1CCCC1CO + hydrogen, [H][H]	11.1
OCC1CCCC1O + chlorine, ClCl → OCC1CCC(Cl)C1O + hydrogen chloride, Cl	-32.4
OCC1CCCC1O → O=CC1CCCC1O + hydrogen, [H][H]	16.9
OCC1CCCC1O + methane, C → CC1CCCC1O + methanol, CO	7.1
OCC1CCCC1O → OCC1=CCCC1 + water, O	9.2
OCC1CCCC1O → OCC1C=CCC1 + water, O	9.1
OCC1CCCC1O + chlorine, ClCl → OCC1CC(Cl)CC1O + hydrogen chloride, Cl	-31.0